## Tautomers, calculated (isolated molecules, 298.15 K, ±0.5 kcal/mol)

{"tautomer_a": "CCN1CCC(S)CC1=O", "tautomer_b": "CCN1CCC(S)C=C1O", "delta_h_a_to_b_kcal_per_mol": 23.1, "delta_g_a_to_b_kcal_per_mol": 22.8}
{"tautomer_a": "CN(C)C1CCN(C#N)C(=O)C1", "tautomer_b": "CN(C)C1C=C(O)N(C#N)CC1", "delta_h_a_to_b_kcal_per_mol": 18.8, "delta_g_a_to_b_kcal_per_mol": 18.3}
{"tautomer_a": "CN(C)C1CCN(C(=O)O)C(=O)C1", "tautomer_b": "CN(C)C1C=C(O)N(C(=O)O)CC1", "delta_h_a_to_b_kcal_per_mol": 19.0, "delta_g_a_to_b_kcal_per_mol": 18.9}